## Enthalpies of isomers of C16H24N4O3S (calculated, isolated molecules, 298.15 K, machine-learned potential, ±1.4 kJ/mol)

{"isomer": "O=S(=O)([C@@H]1CCNC1)[C@]12NCC[C@@]1(CNc1cccnc1)CCO2", "relative_enthalpy_kj_per_mol": 0.0}
{"isomer": "O=S(=O)([C@@H]1CCNC1)[C@@]12NCC[C@]1(CNc1cccnc1)CCO2", "relative_enthalpy_kj_per_mol": 0.1}
{"isomer": "O=S(=O)([C@@H]1CCNC1)[C@@]12NCC[C@@]1(CNc1cccnc1)CCO2", "relative_enthalpy_kj_per_mol": 81.9}
{"isomer": "O=S(=O)([C@@H]1CCNC1)[C@]12NCC[C@]1(CNc1cccnc1)CCO2", "relative_enthalpy_kj_per_mol": 82.6}